# Computed conformers (gas phase, atoms numbered as in the SMILES, hydrogens last, ±0.004 eV)

## CC(=O)N[C@]1(N)OCC[C@]2(N(C)C(F)F)O[C@H](N)[C@@H](C)[C@@]2(C#N)O1

conformer,shape,relative energy (eV)
1,C1-C2-N4-C5 -170°; C2-N4-C5-N6 -57°; N4-C5-N6-H29 -52°; C9-C10-N11-C12 65°; C10-N11-C13-F14 -154°; hydrogen bond N6-H···O3 2.25 Å,0.000
2,C1-C2-N4-C5 163°; C2-N4-C5-N6 53°; N4-C5-N6-H29 66°; C9-C10-N11-C12 -75°; C10-N11-C13-F14 -93°; hydrogen bond N6-H···O3 2.07 Å,0.013
3,C1-C2-N4-C5 14°; C2-N4-C5-N6 -64°; N4-C5-N6-H29 -42°; C9-C10-N11-C12 -77°; C10-N11-C13-F14 -91°,0.027
4,C1-C2-N4-C5 -171°; C2-N4-C5-N6 -72°; N4-C5-N6-H29 -55°; C9-C10-N11-C12 -59°; C10-N11-C13-F14 -87°,0.061
5,C1-C2-N4-C5 -22°; C2-N4-C5-N6 -57°; N4-C5-N6-H29 -174°; C9-C10-N11-C12 65°; C10-N11-C13-F14 -152°,0.183

## CC(=O)NC1(/N=C/c2nc[nH]n2)CC1

conformer,shape,relative energy (eV)
1,C1-C2-N4-C5 178°; C2-N4-C5-N6 -82°; N4-C5-N6-C7 5°; N6-C7-C8-N9 178°,0.000
2,C1-C2-N4-C5 172°; C2-N4-C5-N6 -76°; N4-C5-N6-C7 109°; N6-C7-C8-N9 2°,0.105
3,C1-C2-N4-C5 -16°; C2-N4-C5-N6 -62°; N4-C5-N6-C7 -177°; N6-C7-C8-N9 2°,0.143
4,C1-C2-N4-C5 -16°; C2-N4-C5-N6 -71°; N4-C5-N6-C7 137°; N6-C7-C8-N9 -1°,0.169
5,C1-C2-N4-C5 -18°; C2-N4-C5-N6 -64°; N4-C5-N6-C7 -121°; N6-C7-C8-N9 -177°,0.169

## CC(=O)N[C@]1(NC(=O)C2CCCC2)CC[C@@]2(C)CCSCC[C@@H]21

conformer,shape,relative energy (eV)
1,C1-C2-N4-C5 159°; C2-N4-C5-N6 -37°; N4-C5-N6-C7 -52°; C5-N6-C7-O8 -10°; N6-C7-C9-C10 153°,0.000
2,C1-C2-N4-C5 -172°; C2-N4-C5-N6 54°; N4-C5-N6-C7 62°; C5-N6-C7-O8 17°; N6-C7-C9-C10 96°,0.024
3,C1-C2-N4-C5 180°; C2-N4-C5-N6 -40°; N4-C5-N6-C7 -176°; C5-N6-C7-O8 17°; N6-C7-C9-C10 85°; hydrogen bond N6-H···O3 1.94 Å,0.056
4,C1-C2-N4-C5 -180°; C2-N4-C5-N6 -38°; N4-C5-N6-C7 -175°; C5-N6-C7-O8 14°; N6-C7-C9-C10 -40°; hydrogen bond N6-H···O3 1.93 Å,0.086
5,C1-C2-N4-C5 180°; C2-N4-C5-N6 -38°; N4-C5-N6-C7 -176°; C5-N6-C7-O8 11°; N6-C7-C9-C10 -71°; hydrogen bond N6-H···O3 1.93 Å,0.092

## CC(=O)N[C@]1(NN)N[C@H](S)[C@H]([Si@@](C)(CC(C)C)C[N+](=O)[O-])CS1

conformer,shape,relative energy (eV)
1,C1-C2-N4-C5 165°; C2-N4-C5-N6 177°; N4-C5-N6-N7 -76°; C5-N6-N7-H29 -19°; N8-C9-S10-H33 55°; hydrogen bond N7-H···N8 2.23 Å; hydrogen bond N8-H···O3 2.00 Å,0.000
2,C1-C2-N4-C5 -173°; C2-N4-C5-N6 -32°; N4-C5-N6-N7 -59°; C5-N6-N7-H29 91°; N8-C9-S10-H33 71°; hydrogen bond N6-H···O3 2.16 Å,0.032
3,C1-C2-N4-C5 -177°; C2-N4-C5-N6 -80°; N4-C5-N6-N7 69°; C5-N6-N7-H29 90°; N8-C9-S10-H33 60°; hydrogen bond N7-H···O3 2.11 Å,0.113
4,C1-C2-N4-C5 179°; C2-N4-C5-N6 54°; N4-C5-N6-N7 55°; C5-N6-N7-H29 149°; N8-C9-S10-H33 152°; hydrogen bond N6-H···O3 2.24 Å,0.153
5,C1-C2-N4-C5 -178°; C2-N4-C5-N6 -148°; N4-C5-N6-N7 180°; C5-N6-N7-H29 91°; N8-C9-S10-H33 -80°; N4 on C5 axial; N6 on C5 equatorial; S10 on C9 axial; Si12 on C11 equatorial,0.244

## CC(=O)N[C@]1(NN)N[C@@H](S)[C@@H]([Si@](C)(CC(C)C)C[N+](=O)[O-])CS1

conformer,shape,relative energy (eV)
1,C1-C2-N4-C5 -175°; C2-N4-C5-N6 167°; N4-C5-N6-N7 -51°; C5-N6-N7-H29 -165°; N8-C9-S10-H33 64°; N4 on C5 equatorial; N6 on C5 axial; S10 on C9 axial; Si12 on C11 equatorial; hydrogen bond N8-H···O3 2.01 Å,0.000
2,C1-C2-N4-C5 -176°; C2-N4-C5-N6 -41°; N4-C5-N6-N7 -63°; C5-N6-N7-H29 85°; N8-C9-S10-H33 -58°; hydrogen bond N6-H···O3 2.10 Å,0.076
3,C1-C2-N4-C5 178°; C2-N4-C5-N6 -51°; N4-C5-N6-N7 -52°; C5-N6-N7-H29 -74°; N8-C9-S10-H33 64°; N4 on C5 equatorial; N6 on C5 axial; S10 on C9 axial; Si12 on C11 equatorial,0.099
4,C1-C2-N4-C5 163°; C2-N4-C5-N6 -43°; N4-C5-N6-N7 -48°; C5-N6-N7-H29 -104°; N8-C9-S10-H33 74°; N4 on C5 equatorial; N6 on C5 axial; S10 on C9 axial; Si12 on C11 equatorial; hydrogen bond N6-H···O3 2.23 Å,0.124
5,C1-C2-N4-C5 -176°; C2-N4-C5-N6 64°; N4-C5-N6-N7 -177°; C5-N6-N7-H29 -83°; N8-C9-S10-H33 55°; hydrogen bond N6-H···O3 2.29 Å; hydrogen bond N8-H···O3 2.18 Å,0.180

## CC(=O)N[C@]1(NN[C@@H](Cc2ncc[nH]2)OCCO)CCCS1

conformer,shape,relative energy (eV)
1,C1-C2-N4-C5 -173°; C2-N4-C5-N6 57°; N4-C5-N6-N7 68°; C5-N6-N7-C8 -92°; N6-N7-C8-C9 -33°; hydrogen bond N4-H···O18 2.01 Å; hydrogen bond N14-H···O3 2.11 Å,0.000
2,C1-C2-N4-C5 -178°; C2-N4-C5-N6 62°; N4-C5-N6-N7 -162°; C5-N6-N7-C8 -137°; N6-N7-C8-C9 -29°; hydrogen bond N6-H···O3 2.23 Å,0.143
3,C1-C2-N4-C5 175°; C2-N4-C5-N6 168°; N4-C5-N6-N7 68°; C5-N6-N7-C8 -157°; N6-N7-C8-C9 78°; hydrogen bond N4-H···N11 2.26 Å; hydrogen bond N14-H···O15 2.25 Å,0.299
4,C1-C2-N4-C5 170°; C2-N4-C5-N6 167°; N4-C5-N6-N7 170°; C5-N6-N7-C8 -101°; N6-N7-C8-C9 -166°; hydrogen bond N6-H···O18 2.17 Å; hydrogen bond N6-H···O15 2.22 Å,0.302
5,C1-C2-N4-C5 -169°; C2-N4-C5-N6 -63°; N4-C5-N6-N7 -176°; C5-N6-N7-C8 -145°; N6-N7-C8-C9 -48°; hydrogen bond N6-H···O3 2.10 Å,0.344